Proton affinities, calculated (gas phase, 298.15 K, machine-learned potential, ±2 kJ/mol)

COC(=O)CC(=O)CC#N

ion formed,atom,proton affinity (kJ/mol)
COC(=[OH+])CC(=O)CC#N,O,833.8
COC(=O)CC(=O)CC#[NH+],N,798.0

COC(=O)CC(=O)CCl

ion formed,atom,proton affinity (kJ/mol)
COC(=[OH+])CC(=O)CCl,O,849.9

COC(=O)CC(=O)Cc1ccccc1

ion formed,atom,proton affinity (kJ/mol)
COC(=O)CC(=[OH+])Cc1ccccc1,O,886.2
COC(=[OH+])CC(=O)Cc1ccccc1,O,886.0

COC(=O)CC(=O)c1ccccc1

ion formed,atom,proton affinity (kJ/mol)
COC(=O)CC(=[OH+])c1ccccc1,O,904.0

COC(=O)CC(C)(C)C

ion formed,atom,proton affinity (kJ/mol)
COC(=[OH+])CC(C)(C)C,O,845.0
C[OH+]C(=O)CC(C)(C)C,O,768.2

COC(=O)CC1CCC1

ion formed,atom,proton affinity (kJ/mol)
COC(=[OH+])CC1CCC1,O,847.4
C[OH+]C(=O)CC1CCC1,O,759.4